# Conformers of COc1ccc([C@@H](N)Cc2ccc(N)cc2)cc1 (computed, isolated molecules, atoms numbered as in the SMILES, hydrogens last, machine-learned potential, ±0.4 kJ/mol)

conformer	shape	relative energy (kJ/mol)
1	C1-O2-C3-C4 -180°; C5-C6-C7-N8 -44°; C6-C7-N8-H25 -179°; C6-C7-C9-C10 178°; C7-C9-C10-C11 99°	0.00
2	C1-O2-C3-C4 0°; C5-C6-C7-N8 -41°; C6-C7-N8-H25 -61°; C6-C7-C9-C10 177°; C7-C9-C10-C11 95°	0.06
3	C1-O2-C3-C4 0°; C5-C6-C7-N8 146°; C6-C7-N8-H25 -62°; C6-C7-C9-C10 177°; C7-C9-C10-C11 100°	0.13
4	C1-O2-C3-C4 180°; C5-C6-C7-N8 144°; C6-C7-N8-H25 -178°; C6-C7-C9-C10 62°; C7-C9-C10-C11 86°	1.33
5	C1-O2-C3-C4 178°; C5-C6-C7-N8 134°; C6-C7-N8-H25 -48°; C6-C7-C9-C10 60°; C7-C9-C10-C11 89°	5.76